Calculated reaction energies (gas phase, 298.15 K, from a machine-learned potential, ±0.8 kcal/mol)

{"reaction": "O=C(O)CCOCOCO + methylamine (CN) -> CNC(=O)CCOCOCO + water (O)", "reaction_enthalpy_kcal_per_mol": -5.3}
{"reaction": "O=C(O)CCOCOCO + methanol (CO) -> COC(=O)CCOCOCO + water (O)", "reaction_enthalpy_kcal_per_mol": -1.4}
{"reaction": "O=C(O)CCOCOCOc1ccccc1 + chlorine (ClCl) -> O=C(O)CCOCOCOc1cccc(Cl)c1 + hydrogen chloride (Cl)", "reaction_enthalpy_kcal_per_mol": -28.2}
{"reaction": "O=C(O)CCOCOCOc1ccccc1 + chlorine (ClCl) -> O=C(O)CCOCOCOc1ccccc1Cl + hydrogen chloride (Cl)", "reaction_enthalpy_kcal_per_mol": -26.7}
{"reaction": "O=C(O)COCOCC1CCC1 + methane (C) -> CCOCOCC1CCC1 + formic acid (O=CO)", "reaction_enthalpy_kcal_per_mol": 7.2}
{"reaction": "O=C(O)COCOCC1CCC1 + methanol (CO) -> COC(=O)COCOCC1CCC1 + water (O)", "reaction_enthalpy_kcal_per_mol": -5.0}
{"reaction": "O=CCOCOCc1ccccc1 + chlorine (ClCl) -> O=CCOCOCc1cccc(Cl)c1 + hydrogen chloride (Cl)", "reaction_enthalpy_kcal_per_mol": -28.9}
{"reaction": "O=CCOCOCc1ccccc1 + hydroxylamine (NO) -> ON=CCOCOCc1ccccc1 + water (O)", "reaction_enthalpy_kcal_per_mol": -12.5}